Proton affinities of CCCCC(C)C(=O)O (calculated, isolated molecules, 298.15 K, machine-learned potential, ±2 kJ/mol)

ion formed,atom,proton affinity (kJ/mol)
CCCCC(C)C(O)=[OH+],O,818.7